A relaxed molecule, computed positions (Å). Atoms in no particular order

{"atoms": ["H", "C", "C", "N", "H", "H", "C", "C", "C", "C", "C", "C", "H", "H", "C", "H", "H", "C", "C", "N", "H", "C", "C", "H", "H"],
 "positions": [[-3.08, 0.885, 0.463], [1.776, -0.749, -0.473], [2.252, -0.915, 0.733], [1.792, 0.699, 4.796], [-0.633, 0.907, 0.821], [1.663, -1.61, -1.123], [-4.335, 0.556, -1.864], [-2.916, 0.576, -1.657], [-1.032, 0.769, -0.175], [1.786, -0.201, 4.069], [2.704, -1.049, 1.952], [-0.679, 0.438, -2.528], [-0.009, 0.321, -3.37], [2.123, -2.214, 3.664], [-2.051, 0.418, -2.739], [0.777, -1.499, 2.783], [3.764, -0.955, 2.156], [1.794, -1.324, 3.127], [1.334, 0.591, -1.01], [-5.481, 0.536, -2.032], [1.856, 0.795, -1.946], [-0.155, 0.611, -1.25], [-2.403, 0.756, -0.37], [1.608, 1.369, -0.299], [-2.455, 0.286, -3.732]]}

Bonds of each atom but hydrogen, with their lengths:
C2: C3 1.307, H6 1.085, C19 1.510
C3: C2 1.307, C11 1.307
N4: C10 1.157
C7: C8 1.434, N20 1.158
C8: C7 1.434, C15 1.394, C23 1.397
C9: H5 1.082, C22 1.396, C23 1.385
C10: N4 1.157, C18 1.466
C11: C3 1.307, H17 1.084, C18 1.511
C12: H13 1.082, C15 1.388, C22 1.392
C15: C8 1.394, C12 1.388, H25 1.080
C18: C10 1.466, C11 1.511, H14 1.090, H16 1.088
C19: C2 1.510, H21 1.091, C22 1.508, H24 1.089
N20: C7 1.158
C22: C9 1.396, C12 1.392, C19 1.508
C23: H1 1.081, C8 1.397, C9 1.385

Double bonds: C2=C3, C3=C11
Triple bonds: N4#C10, C7#N20
Aromatic bonds: C8:C15, C8:C23, C9:C22, C9:C23, C12:C15, C12:C22

SMILES: N#CCC=C=CCc1ccc(C#N)cc1

Atoms in the order of the SMILES: N4, C10, C18, C11, C3, C2, C19, C22, C12, C15, C8, C7, N20, C23, C9